# Computed isomers (gas phase, 298.15 K)

## C12H18N4O (±0.012 eV)

isomer: enthalpy above the lowest of these (eV)
- c1cc(O[C@@H]2CC[C@@H]3CCCCN[C@H]32)nnn1: 0.000
- c1cc(O[C@@H]2CC[C@H]3CCCCN[C@H]32)nnn1: 0.079
- c1cc(O[C@@H]2CC[C@H]3CCCCN[C@@H]32)nnn1: 0.104
- c1cc(O[C@@H]2CC[C@@H]3CCCCN[C@@H]32)nnn1: 0.131

## C5H8FNO (±0.008 eV)

- C=CC/C(CF)=N\O: 0.000
- C=CC/C(CF)=N/O: 0.033

## C7H14BrN (±0.018 eV)

- C[C@@H]1CCNC[C@]1(C)Br: 0.000
- C=CCCC[C@@H](Br)CN: 0.832
- C=C(C)C[C@@H](Br)N(C)C: 0.900

## C7H14OSi (±0.008 eV)

- COC[C@@H]1C[C@H]1/C=C/[SiH3]: 0.000
- COC[C@@H]1C[C@H]1/C=C\[SiH3]: 0.001
- COC[C@@H]1C[C@@H]1/C=C/[SiH3]: 0.004
- COC[C@@H]1C[C@@H]1/C=C\[SiH3]: 0.056